Reaction energies, computed (isolated molecules, 298.15 K, ±0.7 kcal/mol)

reaction	heat of reaction (kcal/mol)	Gibbs energy of reaction (kcal/mol)	log10 K
CP(C)CC(=O)CC(O)C=O = CP(C)CC(=O)C=CC=O + O (water)	10.6	-1.3	1.0
CP(C)CC(=O)CC(O)C=O + C (methane) = CC(=O)CP(C)C + CC(O)C=O	3.1	-0.5	0.4
CP(C)CC(=O)CC(O)C=O + O (water) = CP(C)CC(O)(O)CC(O)C=O	-4.7	6.7	-4.9
CP(C)CC(=O)CC(O)C=O + C (methane) = CC(=O)CC(O)C=O + CP(C)C	2.8	0.2	-0.1
CP(C)CC(=O)CC(O)C=O = CP(C)CC(=O)CC(=O)C=O + [H][H] (hydrogen)	20.8	11.1	-8.1
CP(C)CC(=O)CC(O)C=O + [H][H] (hydrogen) = CP(C)CC(=O)CC(O)CO	-20.2	-11.8	8.6
CP(C)CC(=O)CC(O)C=O + [H][H] (hydrogen) = CP(C)CC(O)CC(O)C=O	-13.1	-4.6	3.3
CP(C)CC(=O)CC(O)C=O + C#N (hydrogen cyanide) = CP(C)CC(=O)CC(O)C(O)C#N	-15.3	-4.5	3.3
CC(C)N1CCN(F)CC1 + ClCl (chlorine) = CC(C)N1CCN(F)C(Cl)C1 + Cl (hydrogen chloride)	-29.7	-29.0	21.3
CC(C)N1CCN(F)CC1 + ClCl (chlorine) = CC(C)N1CCN(F)CC1Cl + Cl (hydrogen chloride)	-33.5	-32.8	24.0
CC(C)N1CCN(F)CC1 + C (methane) = CC (ethane) + CCN1CCN(F)CC1	3.5	2.4	-1.8
CC(=O)NC1CCCC(N(C)C)C1 + ClCl (chlorine) = CN(C)C1CCCC(NC(=O)CCl)C1 + Cl (hydrogen chloride)	-27.2	-25.9	19.0
CC(=O)NC1CCCC(N(C)C)C1 + C (methane) = CC (ethane) + CN(C)C1CCCC(NC=O)C1	6.8	7.7	-5.7
CC(=O)NC1CCCC(N(C)C)C1 + O (water) = CC(=O)O (acetic acid) + CN(C)C1CCCC(N)C1	5.8	4.7	-3.4
CC(=O)NC1CCCC(N(C)C)C1 + ClCl (chlorine) = CC(=O)NC1CCCC(N(C)C)C1Cl + Cl (hydrogen chloride)	-31.3	-30.2	22.2
O=[N+]([O-])c1nccnn1 + 3 [H][H] (hydrogen) = Nc1nccnn1 + 2 O (water)	-128.9	-125.3	91.8
O=[N+]([O-])c1nccnn1 + O[N+](=O)[O-] (nitric acid) = O=[N+]([O-])c1cnc([N+](=O)[O-])nn1 + O (water)	-19.1	-17.8	13.0
O=[N+]([O-])c1nccnn1 + ClCl (chlorine) = O=[N+]([O-])c1nncc(Cl)n1 + Cl (hydrogen chloride)	-28.0	-27.4	20.1
O=[N+]([O-])c1nccnn1 + ClCl (chlorine) = O=[N+]([O-])c1ncc(Cl)nn1 + Cl (hydrogen chloride)	-26.4	-25.8	18.9
O=[N+]([O-])c1nccnn1 + O[N+](=O)[O-] (nitric acid) = O=[N+]([O-])c1cnnc([N+](=O)[O-])n1 + O (water)	-20.0	-18.6	13.6